# Isomers, calculated (gas phase, 298.15 K, from a machine-learned potential, ±0.01 eV)

## C3H5O6P

isomer,enthalpy above the lowest of these (eV)
O=C(O)/C=C\OP(=O)(O)O,0.000
O=C(O)/C=C/OP(=O)(O)O,0.085

## C17H30N2O2S2

isomer,enthalpy above the lowest of these (eV)
CS(=O)(=O)[C@@H]1CN[C@H]2CCC[C@@H](/N=C/[C@@H]3CCCSCC3)[C@H]2C1,0.000
CS(=O)(=O)[C@@H]1CN[C@@H]2CCC[C@H](/N=C\[C@H]3CCCSCC3)[C@H]2C1,0.002
CS(=O)(=O)[C@@H]1CN[C@H]2CCC[C@@H](/N=C/[C@H]3CCCSCC3)[C@H]2C1,0.129
CS(=O)(=O)[C@@H]1CN[C@H]2CCC[C@@H](/N=C\[C@@H]3CCCSCC3)[C@H]2C1,0.325

## C9H16O

isomer,enthalpy above the lowest of these (eV)
C1C[C@@H]2CCOCC[C@@H]2C1,0.000
C1C[C@@H]2CCOCC[C@H]2C1,0.006

## C12H16O2S

isomer,enthalpy above the lowest of these (eV)
O=C(O)C[C@H]1CC[C@H](c2cccs2)CC1,0.000
O=C(O)C[C@H]1CC[C@@H](c2cccs2)CC1,0.157

## C4H7ClO2

isomer,enthalpy above the lowest of these (eV)
CO[C@@H]1O[C@@H]1CCl,0.000
CO[C@@H]1O[C@H]1CCl,0.011

## C7H9NO4

isomer,enthalpy above the lowest of these (eV)
NC(=O)CC(=O)/C=C(\O)[C@@H]1CO1,0.000
NC(=O)CC(=O)/C=C(/O)[C@@H]1CO1,0.246

## C9H10O3S

isomer,enthalpy above the lowest of these (eV)
CSCC(=O)/C=C(\O)c1ccco1,0.000
CSCC(=O)/C=C(/O)c1ccco1,0.471

## C12H13FOS

isomer,enthalpy above the lowest of these (eV)
C[S@@](=O)[C@@H]1C[C@H]1/C=C/c1ccc(F)cc1,0.000
C[S@@](=O)[C@@H]1C[C@H]1/C=C\c1ccc(F)cc1,0.029
C[S@@](=O)[C@@H]1C[C@@H]1/C=C/c1ccc(F)cc1,0.041
C[S@@](=O)[C@@H]1C[C@@H]1/C=C\c1ccc(F)cc1,0.098